Bonds broken and formed (calculated, gas phase, 298.15 K, bond dissociation enthalpies in kcal/mol, ±0.6 kcal/mol):

O=CCOc1cccc(CO)c1 + hydrogen fluoride (F) -> OCF + O=CCOc1ccccc1; broken C-C in O=CCOc1cccc(CO)c1 99.4, F-H in hydrogen fluoride (F) 136.3; formed C-F in OCF 116.6, C-H in O=CCOc1ccccc1 112.6; ΔH 235.7 - 229.2 = 6.5 kcal/mol

O=CCOc1cccc([N+](=O)[O-])c1 + hydrogen bromide (Br) -> O=[N+]([O-])c1cccc(OCBr)c1 + formaldehyde (C=O); broken C-C in O=CCOc1cccc([N+](=O)[O-])c1 79.1, Br-H in hydrogen bromide (Br) 87.2; formed C-Br in O=[N+]([O-])c1cccc(OCBr)c1 68.2, C-H in formaldehyde (C=O) 88.1; ΔH 166.3 - 156.3 = 10.0 kcal/mol